**Proton affinities of C[Si](C)(C)c1cncc2nscc12, calculated (gas phase, 298.15 K, ±0.6 kcal/mol)**

| ion formed | atom | proton affinity (kcal/mol) |
| --- | --- | --- |
| C[Si](C)(C)c1c[nH+]cc2nscc12 | N | 228.5 |
| C[Si](C)(C)c1cncc2[nH+]scc12 | N | 212.6 |